**Conformers of N#CCNC(=O)CO (calculated, gas phase, atoms numbered as in the SMILES, hydrogens last, machine-learned potential, ±0.1 kcal/mol)**

conformer: shape | energy above the lowest (kcal/mol)
1: C2-C3-N4-C5 -109°; C3-N4-C5-O6 -2°; N4-C5-C7-O8 4°; C5-C7-O8-H14 -165° | 0.00
2: C2-C3-N4-C5 -109°; C3-N4-C5-O6 -3°; N4-C5-C7-O8 -8°; C5-C7-O8-H14 -97° | 0.09
3: C2-C3-N4-C5 -105°; C3-N4-C5-O6 -7°; N4-C5-C7-O8 6°; C5-C7-O8-H14 94° | 0.39
4: C2-C3-N4-C5 -104°; C3-N4-C5-O6 -7°; N4-C5-C7-O8 176°; C5-C7-O8-H14 3°; hydrogen bond O8-H···O6 2.02 Å | 0.42
5: C2-C3-N4-C5 173°; C3-N4-C5-O6 0°; N4-C5-C7-O8 -178°; C5-C7-O8-H14 -3°; hydrogen bond O8-H···O6 2.02 Å | 0.75